Enthalpies of isomers of C12H18F2N6OSi (computed, gas phase, 298.15 K, ±0.3 kcal/mol)

isomer	enthalpy above the lowest of these (kcal/mol)
CC(F)(F)[C@H](c1ncncc1[Si](C)(C)C)[C@H](O)n1ncnn1	2.8
CC(F)(F)[C@H](c1ncncc1[Si](C)(C)C)[C@@H](O)n1ncnn1	0.0